Effects of one substituent, computed (gas phase, 298.15 K, ±3 kJ/mol)

**Bond dissociation enthalpy**

| substituent | molecule | product | bond dissociation enthalpy (kJ/mol) |
| --- | --- | --- | --- |
| dimethylamino | C=Cc1cccc(C(=O)NCN(C)C)c1 | C=Cc1cc[c]c(C(=O)NCN(C)C)c1 + [H] | 464 |
| methyl | C=Cc1cccc(C(=O)NCC)c1 | C=Cc1cc[c]c(C(=O)NCC)c1 + [H] | 465 |
| bromo | C=Cc1cccc(C(=O)NCBr)c1 | C=Cc1cc[c]c(C(=O)NCBr)c1 + [H] | 465 |
| cyano | C=Cc1cccc(C(=O)NCC#N)c1 | C=Cc1cc[c]c(C(=O)NCC#N)c1 + [H] | 466 |
| hydroxy | C=Cc1cccc(C(=O)NCO)c1 | C=Cc1cc[c]c(C(=O)NCO)c1 + [H] | 467 |

**Deprotonation enthalpy**

| substituent | molecule | product | deprotonation enthalpy (kJ/mol) |
| --- | --- | --- | --- |
| nitro | CC(C)(C)c1cccc(S(=O)(=O)NC[N+](=O)[O-])c1 | CC(C)(C)c1cccc(S(=O)(=O)N[CH-][N+](=O)[O-])c1 | 1408 |
| formyl | CC(C)(C)c1cccc(S(=O)(=O)NCC=O)c1 | CC(C)(C)c1cccc(S(=O)(=O)N[CH-]C=O)c1 | 1414 |
| carboxy | CC(C)(C)c1cccc(S(=O)(=O)NCC(=O)O)c1 | CC(C)(C)c1cccc(S(=O)(=O)N[CH-]C(=O)O)c1 | 1447 |
| cyano | CC(C)(C)c1cccc(S(=O)(=O)NCC#N)c1 | CC(C)(C)c1cccc(S(=O)(=O)N[CH-]C#N)c1 | 1467 |
| carbamoyl | CC(C)(C)c1cccc(S(=O)(=O)NCC(N)=O)c1 | CC(C)(C)c1cccc(S(=O)(=O)N[CH-]C(N)=O)c1 | 1480 |

| substituent | molecule | product | deprotonation enthalpy (kJ/mol) |
| --- | --- | --- | --- |
| carbamoyl | CC(=O)c1ccc(C(N)=O)[nH]1 | CC(=O)c1ccc(C(N)=O)[n-]1 | 1398 |
| chloro | CC(=O)c1ccc(Cl)[nH]1 | CC(=O)c1ccc(Cl)[n-]1 | 1406 |
| fluoro | CC(=O)c1ccc(F)[nH]1 | CC(=O)c1ccc(F)[n-]1 | 1407 |
| ethynyl | C#Cc1ccc(C(C)=O)[nH]1 | C#Cc1ccc(C(C)=O)[n-]1 | 1421 |
| aminomethyl | CC(=O)c1ccc(CN)[nH]1 | CC(=O)c1ccc(CN)[n-]1 | 1441 |